Calculated positions (Å), a relaxed molecule. Atoms in the order of the SMILES, hydrogens last

**O=Cc1cccc(CBr)c1**

Double bond: O1=C2
Aromatic bonds: C3:C4, C3:C10, C4:C5, C5:C6, C6:C7, C7:C10

Angles: O1–C2–C3 124°, C2–C3–C4 119°, C2–C3–C10 120°, C4–C3–C10 120°, C3–C4–C5 120°, C4–C5–C6 120°, C5–C6–C7 121°, C6–C7–C8 120°, C6–C7–C10 119°, C8–C7–C10 121°, C7–C8–Br9 111°, C3–C10–C7 120°

17
O=Cc1cccc(CBr)c1
O -1.757 2.993 -0.112
C -1.832 1.983 -0.772
C -0.961 0.802 -0.589
C -1.117 -0.298 -1.428
C -0.299 -1.412 -1.270
C 0.665 -1.420 -0.273
C 0.828 -0.319 0.576
C 1.862 -0.346 1.647
Br 1.170 -1.207 3.264
C 0.010 0.790 0.413
H -2.583 1.887 -1.577
H -1.875 -0.278 -2.200
H -0.412 -2.268 -1.919
H 1.300 -2.286 -0.141
H 2.734 -0.929 1.369
H 2.161 0.650 1.957
H 0.106 1.657 1.055